Reaction enthalpies from bond strengths, computed (isolated molecules, 298.15 K, bond dissociation enthalpies in kJ/mol, ±3 kJ/mol)

CC(=O)Nc1c[nH]c2cc(S(C)(=O)=O)ccc12 + [H][H] → CS(=O)(=O)c1ccc2c(N)c[nH]c2c1 + CC=O: ΔH 44.7 kJ/mol
  broken: N-C in CC(=O)Nc1c[nH]c2cc(S(C)(=O)=O)ccc12 336.4, H-H in [H][H] 435.4
  formed: N-H in CS(=O)(=O)c1ccc2c(N)c[nH]c2c1 354.2, C-H in CC=O 372.9

COC(=O)c1cc(Br)nc(S(C)(=O)=O)n1 + CCl → C + COC(=O)c1cc(Br)nc(S(=O)(=O)CCl)n1: ΔH 7.0 kJ/mol
  broken: H-C in COC(=O)c1cc(Br)nc(S(C)(=O)=O)n1 439.5, C-Cl in CCl 349.7
  formed: H-C in C 438.0, C-Cl in COC(=O)c1cc(Br)nc(S(=O)(=O)CCl)n1 344.2

O=C(O)CC(Cl)CC(F)(F)F + [H][H] → O=C(O)CC(Cl)CC(F)F + F: ΔH -31.0 kJ/mol
  broken: C-F in O=C(O)CC(Cl)CC(F)(F)F 527.8, H-H in [H][H] 435.4
  formed: C-H in O=C(O)CC(Cl)CC(F)F 423.9, F-H in F 570.3